Relaxed molecules, calculated positions (Å). Atoms in the order of the SMILES, hydrogens last

S[C@H]1CC[C@H]1[C@@H]1CO1

atom x y z
S1 1.42 1.47 -1.42
C2 -0.17 0.62 -1.28
C3 -0.09 -0.74 -2.00
C4 0.18 -1.42 -0.64
C5 -0.38 -0.16 0.05
C6 0.27 0.33 1.30
C7 -0.40 0.27 2.59
O8 -0.30 1.51 1.88
H9 1.20 2.39 -0.48
H10 -0.96 1.30 -1.57
H11 0.66 -0.84 -2.78
H12 -1.06 -1.01 -2.41
H13 -0.31 -2.36 -0.44
H14 1.25 -1.52 -0.46
H15 -1.46 -0.25 0.22
H16 1.36 0.33 1.29
H17 0.18 0.22 3.50
H18 -1.40 -0.14 2.64

O=C1OC[C@H](c2ccccc2)[C@@H]1C(F)(F)F

atom x y z
O1 0.73 0.04 -3.39
C2 0.48 0.67 -2.41
O3 1.37 1.52 -1.83
C4 0.79 2.13 -0.66
C5 -0.35 1.21 -0.22
C6 0.09 0.12 0.73
C7 -0.77 -0.25 1.77
C8 -0.40 -1.25 2.66
C9 0.83 -1.89 2.53
C10 1.68 -1.52 1.50
C11 1.32 -0.52 0.60
C12 -0.81 0.72 -1.60
C13 -1.63 -0.54 -1.68
F14 -2.15 -0.70 -2.89
F15 -0.93 -1.64 -1.40
F16 -2.65 -0.48 -0.81
H17 1.58 2.21 0.08
H18 0.43 3.12 -0.93
H19 -1.14 1.79 0.25
H20 -1.72 0.24 1.88
H21 -1.07 -1.53 3.46
H22 1.12 -2.67 3.22
H23 2.64 -2.02 1.38
H24 2.00 -0.25 -0.19
H25 -1.43 1.50 -2.06

O=C1[C@H](OC(F)(F)F)CC[C@H]1Cl

atom x y z
O1 1.48 -0.76 1.93
C2 0.57 -0.24 1.35
C3 0.05 -0.64 -0.04
O4 1.16 -0.40 -0.93
C5 1.25 -1.23 -1.97
F6 2.27 -0.85 -2.72
F7 1.45 -2.50 -1.60
F8 0.15 -1.23 -2.73
C9 -1.11 0.31 -0.31
C10 -0.79 1.55 0.54
C11 -0.22 0.98 1.82
Cl12 -1.53 0.35 2.87
H13 -0.21 -1.70 -0.06
H14 -2.03 -0.15 0.04
H15 -1.21 0.53 -1.37
H16 -1.65 2.19 0.71
H17 0.00 2.14 0.06
H18 0.38 1.65 2.43